Computed bond lengths and angles of C[C@H]1[C@H]2c3ncoc3N[C@@H]2[C@H](OC(F)(F)F)C[C@]1(CO)N(C)C (gas phase, atoms numbered as in the SMILES, hydrogens last):

{"bond": "C1-C2", "length_angstrom": 1.528}
{"bond": "C2-C3", "length_angstrom": 1.534}
{"bond": "C3-C4", "length_angstrom": 1.499}
{"bond": "C4:N5", "length_angstrom": 1.390}
{"bond": "N5:C6", "length_angstrom": 1.294}
{"bond": "C6:O7", "length_angstrom": 1.376}
{"bond": "O7:C8", "length_angstrom": 1.349}
{"bond": "C8-N9", "length_angstrom": 1.401}
{"bond": "N9-C10", "length_angstrom": 1.491}
{"bond": "C10-C11", "length_angstrom": 1.513}
{"bond": "C11-O12", "length_angstrom": 1.451}
{"bond": "O12-C13", "length_angstrom": 1.339}
{"bond": "C13-F14", "length_angstrom": 1.321}
{"bond": "C13-F15", "length_angstrom": 1.337}
{"bond": "C13-F16", "length_angstrom": 1.337}
{"bond": "C11-C17", "length_angstrom": 1.534}
{"bond": "C17-C18", "length_angstrom": 1.544}
{"bond": "C18-C19", "length_angstrom": 1.544}
{"bond": "C19-O20", "length_angstrom": 1.410}
{"bond": "C18-N21", "length_angstrom": 1.489}
{"bond": "N21-C22", "length_angstrom": 1.459}
{"bond": "N21-C23", "length_angstrom": 1.457}
{"bond": "C18-C2", "length_angstrom": 1.577}
{"bond": "C10-C3", "length_angstrom": 1.552}
{"bond": "C8:C4", "length_angstrom": 1.341}

{"angle": "C1-C2-C3", "value_degrees": 111.1}
{"angle": "C1-C2-C18", "value_degrees": 115.5}
{"angle": "C3-C2-C18", "value_degrees": 109.5}
{"angle": "C2-C3-C4", "value_degrees": 122.8}
{"angle": "C2-C3-C10", "value_degrees": 108.2}
{"angle": "C4-C3-C10", "value_degrees": 97.3}
{"angle": "C3-C4-N5", "value_degrees": 142.0}
{"angle": "C3-C4-C8", "value_degrees": 108.3}
{"angle": "N5-C4-C8", "value_degrees": 108.9}
{"angle": "C4-N5-C6", "value_degrees": 103.0}
{"angle": "N5-C6-O7", "value_degrees": 115.8}
{"angle": "C6-O7-C8", "value_degrees": 101.9}
{"angle": "O7-C8-N9", "value_degrees": 131.0}
{"angle": "O7-C8-C4", "value_degrees": 110.4}